Calculated isomers of C4H7F3N2 (gas phase, 298.15 K, from a machine-learned potential, ±0.8 kJ/mol)

| isomer | enthalpy above the lowest of these (kJ/mol) |
| --- | --- |
| NC/N=C/CC(F)(F)F | 0 |
| NC/N=C\CC(F)(F)F | 17 |